Distorted molecules: calculated positions (bohr), displacements from the relaxed shape (bohr), forces (hartree/bohr, ±0.00018) and work on the way back, half of force times distance (hartree); atoms in the order of the SMILES, hydrogens last

C/N=C(/C[Si](C)(C)C)NC(C)=O:

C1: at (-4.309, -1.813, -4.227); moved by (-0.007, -0.014, 0.043); force (-0.0020, -0.0068, -0.0212); work (0.0004)
N2: at (-2.009, -2.727, -2.992); moved by (0.015, -0.098, -0.004); force (-0.0038, 0.0125, 0.0052); work (0.0007)
C3: at (-1.530, -1.874, -0.779); moved by (0.077, -0.020, -0.038); force (-0.0315, 0.0047, 0.0082); work (0.0014)
C4: at (0.767, -2.575, 0.612); moved by (-0.001, -0.005, 0.033); force (0.0085, -0.0051, -0.0214); work (0.0003)
Si5: at (3.367, -0.240, 0.032); moved by (-0.022, -0.064, -0.007); force (-0.0022, 0.0223, -0.0018); work (0.0007)
C6: at (2.000, 3.012, -0.811); moved by (-0.075, 0.017, -0.020); force (0.0285, -0.0194, 0.0036); work (0.0013)
C7: at (5.248, -1.351, -2.729); moved by (-0.045, -0.010, -0.034); force (0.0146, 0.0057, 0.0262); work (0.0008)
C8: at (5.289, -0.010, 2.974); moved by (-0.073, -0.038, 0.025); force (0.0219, 0.0125, -0.0047); work (0.0011)
N9: at (-3.341, -0.260, 0.518); moved by (-0.002, 0.020, -0.012); force (0.0323, -0.0203, -0.0132); work (0.0002)
C10: at (-3.076, 0.986, 2.733); moved by (0.013, -0.001, -0.062); force (0.0256, 0.0089, 0.0272); work (0.0007)
C11: at (-5.354, 2.495, 3.400); moved by (0.051, -0.003, -0.105); force (-0.0215, -0.0091, 0.0467); work (0.0030)
O12: at (-1.178, 1.037, 4.105); moved by (0.016, 0.063, 0.022); force (-0.0214, -0.0056, -0.0228); work (0.0006)
H13: at (-4.409, 0.263, -4.442); moved by (0.038, -0.002, -0.069); force (-0.0001, -0.0055, 0.0101); work (0.0003)
H14: at (-6.066, -2.577, -3.351); moved by (-0.051, -0.047, 0.013); force (0.0108, 0.0068, -0.0039); work (0.0005)
H15: at (-4.273, -2.467, -6.222); moved by (0.005, 0.051, -0.030); force (-0.0016, -0.0013, 0.0145); work (0.0003)
H16: at (0.535, -2.782, 2.583); moved by (0.067, 0.013, -0.015); force (-0.0078, -0.0002, 0.0202); work (0.0004)
H17: at (1.395, -4.357, -0.190); moved by (0.013, 0.000, 0.050); force (0.0011, -0.0033, -0.0013); work (0.0000)
H18: at (3.636, 4.181, -1.347); moved by (0.030, -0.079, 0.003); force (-0.0073, 0.0001, 0.0022); work (0.0001)
H19: at (0.766, 2.866, -2.411); moved by (-0.002, -0.002, -0.029); force (-0.0087, 0.0011, -0.0083); work (-0.0001)
H20: at (1.064, 3.794, 0.807); moved by (-0.029, -0.056, 0.002); force (-0.0056, 0.0070, 0.0060); work (0.0001)
H21: at (6.757, -0.037, -3.176); moved by (-0.043, -0.016, 0.006); force (0.0015, 0.0033, -0.0017); work (0.0001)
H22: at (4.081, -1.590, -4.310); moved by (-0.006, -0.011, 0.041); force (-0.0173, -0.0035, -0.0249); work (0.0004)
H23: at (6.125, -3.139, -2.286); moved by (-0.031, 0.029, -0.004); force (0.0030, -0.0079, 0.0003); work (0.0002)
H24: at (4.145, 0.668, 4.546); moved by (-0.078, -0.034, 0.019); force (0.0000, -0.0008, -0.0005); work (0.0000)
H25: at (6.143, -1.823, 3.476); moved by (0.012, -0.006, 0.022); force (-0.0027, 0.0000, 0.0007); work (0.0000)
H26: at (6.929, 1.334, 2.709); moved by (-0.019, 0.013, 0.019); force (-0.0177, -0.0119, 0.0026); work (-0.0001)
H27: at (-5.002, -0.002, -0.308); moved by (-0.018, -0.004, 0.069); force (-0.0088, -0.0005, -0.0092); work (0.0002)
H28: at (-5.412, 4.251, 2.429); moved by (-0.003, -0.010, -0.008); force (0.0007, 0.0147, -0.0110); work (0.0000)
H29: at (-7.170, 1.492, 3.138); moved by (-0.024, 0.009, 0.046); force (0.0104, 0.0032, -0.0052); work (0.0002)
H30: at (-5.256, 2.901, 5.486); moved by (0.052, -0.038, -0.018); force (0.0012, -0.0017, -0.0225); work (-0.0003)

Sum of the work: 0.0135 hartree. Energy above the relaxed shape: 0.0134 hartree

Cc1ccc(CC(=O)CC2CCC2)cc1:

C1: at (-1.560, 1.144, 7.584); moved by (-0.219, -0.034, -0.344); force (0.1522, -0.0176, 0.1745); work (0.0464)
C2: at (-0.161, 1.467, 5.615); moved by (-0.119, -0.141, 0.173); force (0.1343, 0.0516, -0.2416); work (0.0325)
C3: at (2.326, 0.229, 5.033); moved by (0.115, -0.147, 0.173); force (-0.0862, 0.0843, -0.1021); work (0.0200)
C4: at (3.433, 0.668, 2.362); moved by (-0.008, -0.141, -0.216); force (-0.0728, 0.0668, 0.0601); work (0.0109)
C5: at (2.374, 2.695, 0.798); moved by (-0.075, 0.205, -0.016); force (0.0703, -0.1033, 0.0479); work (0.0136)
C6: at (3.694, 3.335, -1.535); moved by (0.000, 0.424, 0.183); force (0.0025, -0.0615, -0.0534); work (0.0179)
C7: at (2.069, 2.222, -3.684); moved by (0.093, 0.347, 0.080); force (0.1435, -0.1862, 0.2228); work (0.0167)
O8: at (0.942, 2.918, -5.202); moved by (0.178, -0.346, -0.080); force (-0.1915, 0.2177, -0.2668); work (0.0440)
C9: at (1.824, -0.666, -4.005); moved by (0.053, 0.309, -0.045); force (0.0199, -0.0573, 0.1557); work (0.0118)
C10: at (-0.763, -1.760, -4.383); moved by (0.152, 0.074, 0.043); force (-0.0179, -0.0224, -0.0536); work (0.0033)
C11: at (-2.702, -1.693, -2.425); moved by (0.150, -0.126, -0.169); force (-0.0576, 0.0535, 0.1285); work (0.0185)
C12: at (-4.142, -4.114, -3.047); moved by (-0.128, -0.010, 0.068); force (0.0386, 0.0295, -0.1025); work (0.0061)
C13: at (-1.424, -4.862, -4.533); moved by (0.070, -0.169, -0.068); force (-0.0792, 0.1326, 0.0317); work (0.0151)
C14: at (-0.027, 3.442, 1.321); moved by (-0.215, -0.277, -0.062); force (0.0973, 0.0906, -0.2091); work (0.0165)
C15: at (-1.065, 3.380, 3.323); moved by (-0.031, 0.097, -0.340); force (-0.1380, -0.0629, 0.3150); work (0.0545)
H16: at (-0.510, 2.671, 9.597); moved by (0.093, 0.218, 0.226); force (-0.0277, -0.0350, -0.0479); work (0.0105)
H17: at (-1.115, -0.611, 8.422); moved by (-0.060, 0.136, -0.171); force (0.0037, -0.0246, 0.0153); work (0.0031)
H18: at (-3.212, 1.405, 7.912); moved by (0.151, -0.110, 0.136); force (-0.2062, 0.0436, 0.0146); work (0.0170)
H19: at (2.914, -1.042, 6.302); moved by (-0.102, -0.103, 0.095); force (0.0324, -0.0488, 0.0417); work (-0.0028)
H20: at (5.216, 0.061, 1.910); moved by (0.028, 0.233, -0.256); force (0.0403, -0.0211, -0.0071); work (0.0010)
H21: at (4.195, 5.092, -2.196); moved by (0.207, 0.178, -0.113); force (0.0042, 0.0534, 0.0052); work (-0.0049)
H22: at (5.367, 2.133, -2.006); moved by (-0.141, 0.200, -0.232); force (-0.0032, 0.0083, 0.0229); work (0.0016)
H23: at (2.601, -1.719, -1.990); moved by (0.090, 0.128, 0.251); force (-0.0193, 0.0222, -0.0471); work (0.0054)
H24: at (3.299, -1.156, -5.119); moved by (0.300, 0.399, 0.401); force (0.0359, -0.0197, -0.0522); work (0.0090)
H25: at (-1.702, -0.817, -5.995); moved by (-0.054, 0.112, 0.131); force (0.0090, -0.0076, -0.0023); work (0.0008)
H26: at (-2.010, -2.063, -0.280); moved by (-0.087, -0.310, 0.142); force (-0.0006, 0.0082, -0.0483); work (0.0047)
H27: at (-3.940, 0.297, -1.949); moved by (0.110, 0.193, 0.286); force (0.0324, -0.0508, -0.0228); work (0.0064)
H28: at (-5.853, -4.025, -4.401); moved by (-0.324, -0.221, 0.072); force (0.0338, 0.0067, 0.0132); work (0.0057)
H29: at (-4.645, -5.420, -1.779); moved by (0.013, -0.011, -0.115); force (-0.0142, -0.0398, 0.0617); work (0.0034)
H30: at (-0.135, -5.660, -3.513); moved by (0.075, 0.051, -0.302); force (0.0692, -0.0533, 0.0739); work (0.0099)
H31: at (-1.677, -5.814, -6.091); moved by (-0.123, -0.170, 0.194); force (-0.0094, -0.0398, -0.0938); work (0.0051)
H32: at (-0.332, 5.075, 0.112); moved by (0.295, 0.069, 0.097); force (-0.0255, -0.0019, -0.0095); work (0.0043)
H33: at (-2.830, 4.446, 4.048); moved by (-0.039, 0.196, -0.019); force (0.0298, -0.0159, -0.0246); work (0.0019)

Sum of the work: 0.4100 hartree. Energy above the relaxed shape: 0.4364 hartree

OB(O)C=C=CB(O)O:

O1: at (2.264, 2.691, -3.284); moved by (-0.018, -0.021, 0.022); force (0.0175, 0.0262, -0.0041); work (0.0005)
B2: at (1.312, 3.975, -1.304); moved by (0.030, -0.002, 0.009); force (-0.0027, 0.0011, 0.0002); work (0.0000)
O3: at (2.194, 6.374, -0.977); moved by (0.051, 0.003, -0.025); force (-0.0036, -0.0026, 0.0045); work (0.0002)
C4: at (-0.714, 2.728, 0.462); moved by (0.022, -0.020, -0.022); force (0.0086, 0.0052, -0.0070); work (-0.0001)
C5: at (-1.594, 0.464, 0.107); moved by (-0.057, 0.027, 0.028); force (0.0020, -0.0190, -0.0079); work (0.0004)
C6: at (-2.170, -1.912, -0.339); moved by (-0.052, 0.017, 0.021); force (0.0139, 0.0008, 0.0079); work (0.0003)
B7: at (-0.579, -4.109, 0.933); moved by (0.027, 0.003, -0.003); force (-0.0155, -0.0130, -0.0037); work (0.0002)
O8: at (1.416, -3.641, 2.515); moved by (0.010, 0.053, 0.028); force (-0.0309, -0.1125, -0.0198); work (0.0034)
O9: at (-1.391, -6.572, 0.436); moved by (-0.043, -0.049, -0.033); force (0.0295, 0.0078, 0.0235); work (0.0012)
H10: at (1.581, 1.084, -3.481); moved by (-0.016, 0.039, 0.007); force (-0.0124, -0.0293, -0.0032); work (0.0005)
H11: at (1.443, 7.192, 0.453); moved by (0.052, -0.008, -0.012); force (0.0016, 0.0002, -0.0019); work (-0.0001)
H12: at (-1.474, 3.715, 2.013); moved by (0.070, -0.063, -0.050); force (-0.0087, 0.0146, 0.0191); work (0.0012)
H13: at (-3.719, -2.286, -1.588); moved by (-0.021, 0.063, 0.007); force (-0.0070, -0.0046, -0.0038); work (0.0001)
H14: at (1.769, -2.030, 2.690); moved by (-0.020, -0.095, -0.006); force (0.0236, 0.1070, 0.0123); work (0.0054)
H15: at (-0.351, -7.795, 1.408); moved by (-0.043, -0.067, 0.069); force (-0.0157, 0.0182, -0.0160); work (0.0008)

Sum of the work: 0.0140 hartree. Energy above the relaxed shape: 0.0133 hartree